Calculated bond strengths (gas phase, 298.15 K, from a machine-learned potential, ±0.6 kcal/mol)

**FC(F)C(c1ccccc1)c1ccco1**

bond,radicals formed,bond dissociation enthalpy (kcal/mol)
C-F,fluorine atom ([F]) + F[CH]C(c1ccccc1)c1ccco1,121.4
C-C,F[CH]F + [CH](c1ccccc1)c1ccco1,71.3
C-C,FC(F)[CH]c1ccco1 + phenyl radical ([c]1ccccc1),87.9
C-C,FC(F)[CH]c1ccccc1 + [c]1ccco1,100.6
C-H,F[C](F)C(c1ccccc1)c1ccco1 + hydrogen atom ([H]),102.0
C-H,FC(F)[C](c1ccccc1)c1ccco1 + hydrogen atom ([H]),81.2
C-H,FC(F)C(c1[c]cccc1)c1ccco1 + hydrogen atom ([H]),112.8
C-H,FC(F)C(c1c[c]ccc1)c1ccco1 + hydrogen atom ([H]),112.7
C-H,FC(F)C(c1cc[c]cc1)c1ccco1 + hydrogen atom ([H]),113.0
C-H,FC(F)C(c1ccccc1)c1[c]cco1 + hydrogen atom ([H]),120.3
C-H,FC(F)C(c1ccccc1)c1c[c]co1 + hydrogen atom ([H]),120.1
C-H,FC(F)C(c1ccccc1)c1cc[c]o1 + hydrogen atom ([H]),120.1

**COCC(Cl)C(=O)NCC(C)(C)C**

bond,radicals formed,bond dissociation enthalpy (kcal/mol)
C-O,methyl radical ([CH3]) + CC(C)(C)CNC(=O)C(Cl)C[O],84.5
C-O,methoxy radical (C[O]) + [CH2]C(Cl)C(=O)NCC(C)(C)C,86.8
C-C,[CH2]OC + CC(C)(C)CNC(=O)[CH]Cl,81.2
C-Cl,COC[CH]C(=O)NCC(C)(C)C + chlorine atom ([Cl]),80.3
C-C,COC[CH]Cl + CC(C)(C)CN[C]=O,87.1
C-N,COCC(Cl)[C]=O + CC(C)(C)C[NH],101.6
C-N,COCC(Cl)C([NH])=O + [CH2]C(C)(C)C,102.0
C-C,[CH2]NC(=O)C(Cl)COC + tert-butyl radical (C[C](C)C),82.7
C-C,COCC(Cl)C(=O)NC[C](C)C + methyl radical ([CH3]),88.5
C-H,[CH2]OCC(Cl)C(=O)NCC(C)(C)C + hydrogen atom ([H]),97.1
C-H,CO[CH]C(Cl)C(=O)NCC(C)(C)C + hydrogen atom ([H]),94.4
C-H,COC[C](Cl)C(=O)NCC(C)(C)C + hydrogen atom ([H]),92.6
N-H,COCC(Cl)C(=O)[N]CC(C)(C)C + hydrogen atom ([H]),110.5
C-H,COCC(Cl)C(=O)N[CH]C(C)(C)C + hydrogen atom ([H]),95.4
C-H,[CH2]C(C)(C)CNC(=O)C(Cl)COC + hydrogen atom ([H]),102.1

**C#CN1CCC(N)CC1=O**

bond,radicals formed,bond dissociation enthalpy (kcal/mol)
C-N,[C]#C + NC1CC[N]C(=O)C1,121.3
C-N,C#CN1CC[CH]CC1=O + amino radical ([NH2]),86.2
C-H,[C]#CN1CCC(N)CC1=O + hydrogen atom ([H]),122.9
C-H,C#CN1[CH]CC(N)CC1=O + hydrogen atom ([H]),93.4
C-H,C#CN1C[CH]C(N)CC1=O + hydrogen atom ([H]),101.0
C-H,C#CN1CC[C](N)CC1=O + hydrogen atom ([H]),91.4
N-H,C#CN1CCC([NH])CC1=O + hydrogen atom ([H]),101.2
C-H,C#CN1CCC(N)[CH]C1=O + hydrogen atom ([H]),95.1